Calculated forces (±0.009 eV/Å), one bond to hydrogen stretched or pressed. Atoms in the order of the SMILES, hydrogens last

molecule	bond	relaxed length (Å)	length (Å)	force on H, away from its neighbour (eV/Å)	energy above the relaxed shape (eV)
CP(C)[C@@H](CN)C[N+](=O)[O-]	C3–H16	1.09	1.20	-2.64	0.16
ClCOCOc1ccccc1	C11–H20	1.07	1.41	-4.89	1.06
CC(=O)NC=C=CC1CCC1	C9–H20	1.09	0.96	6.35	0.36